Conformers (calculated, isolated molecules, atoms numbered as in the SMILES, hydrogens last, ±0.4 kJ/mol):

C=CC#C[C@H]1C[C@H](NC(=O)[C@]2(C)CCCS[C@H](C)OC2)CN1

| conformer | shape | ΔE (kJ/mol) |
| --- | --- | --- |
| 1 | C6-C7-N8-C9 177°; C7-N8-C9-O10 5°; N8-C9-C11-C12 -149°; hydrogen bond N8-H···O19 1.98 Å | 0.0 |
| 2 | C6-C7-N8-C9 175°; C7-N8-C9-O10 4°; N8-C9-C11-C12 -154°; hydrogen bond N8-H···O19 1.98 Å | 0.2 |
| 3 | C6-C7-N8-C9 87°; C7-N8-C9-O10 4°; N8-C9-C11-C12 26° | 6.7 |
| 4 | C6-C7-N8-C9 171°; C7-N8-C9-O10 -3°; N8-C9-C11-C12 60° | 11.4 |
| 5 | C6-C7-N8-C9 75°; C7-N8-C9-O10 -2°; N8-C9-C11-C12 110° | 11.5 |

C=CC#C[C@H]1C[C@H](NC(=O)[C@]2(C)CCCS[C@@H](C)OC2)CN1

| conformer | shape | ΔE (kJ/mol) |
| --- | --- | --- |
| 1 | C6-C7-N8-C9 166°; C7-N8-C9-O10 4°; N8-C9-C11-C12 -152°; hydrogen bond N8-H···O19 1.98 Å | 0.0 |
| 2 | C6-C7-N8-C9 78°; C7-N8-C9-O10 9°; N8-C9-C11-C12 -180° | 5.7 |
| 3 | C6-C7-N8-C9 140°; C7-N8-C9-O10 -2°; N8-C9-C11-C12 -163°; hydrogen bond N8-H···O19 1.99 Å | 6.8 |
| 4 | C6-C7-N8-C9 167°; C7-N8-C9-O10 -10°; N8-C9-C11-C12 18° | 7.6 |

C=CC#C[C@H]1C[C@H](NC(=O)[C@@]2(C)CCCS[C@H](C)OC2)CN1

| conformer | shape | ΔE (kJ/mol) |
| --- | --- | --- |
| 1 | C6-C7-N8-C9 -53°; C7-N8-C9-O10 -4°; N8-C9-C11-C12 151°; hydrogen bond N8-H···O19 1.98 Å | 0.0 |
| 2 | C6-C7-N8-C9 177°; C7-N8-C9-O10 -4°; N8-C9-C11-C12 150°; hydrogen bond N8-H···O19 1.99 Å | 1.0 |
| 3 | C6-C7-N8-C9 175°; C7-N8-C9-O10 -2°; N8-C9-C11-C12 154°; hydrogen bond N8-H···O19 1.98 Å | 2.4 |
| 4 | C6-C7-N8-C9 72°; C7-N8-C9-O10 -5°; N8-C9-C11-C12 149°; hydrogen bond N8-H···O19 1.98 Å | 5.1 |
| 5 | C6-C7-N8-C9 78°; C7-N8-C9-O10 7°; N8-C9-C11-C12 68° | 8.6 |

C=CC#C[C@H]1C[C@H](NC(=O)[C@@]2(C)CCCS[C@@H](C)OC2)CN1

| conformer | shape | ΔE (kJ/mol) |
| --- | --- | --- |
| 1 | C6-C7-N8-C9 83°; C7-N8-C9-O10 3°; N8-C9-C11-C12 156°; hydrogen bond N8-H···O19 1.98 Å | 0.0 |
| 2 | C6-C7-N8-C9 170°; C7-N8-C9-O10 -2°; N8-C9-C11-C12 154°; hydrogen bond N8-H···O19 1.98 Å | 6.2 |
| 3 | C6-C7-N8-C9 84°; C7-N8-C9-O10 6°; N8-C9-C11-C12 113° | 8.9 |
| 4 | C6-C7-N8-C9 172°; C7-N8-C9-O10 -10°; N8-C9-C11-C12 158° | 11.5 |
| 5 | C6-C7-N8-C9 -55°; C7-N8-C9-O10 0°; N8-C9-C11-C12 -54° | 16.8 |

C=CC#C[C@H]1CC[C@@]2(N)CCCCN[C@@]12C=O

| conformer | shape | ΔE (kJ/mol) |
| --- | --- | --- |
| 1 | C7-C8-N9-H26 177°; N14-C15-C16-O17 -116° | 0.0 |
| 2 | C7-C8-N9-H26 -45°; N14-C15-C16-O17 -145°; hydrogen bond N9-H···O17 2.16 Å | 7.2 |
| 3 | C7-C8-N9-H26 -46°; N14-C15-C16-O17 -118°; hydrogen bond N9-H···O17 2.30 Å | 9.4 |
| 4 | C7-C8-N9-H26 92°; N14-C15-C16-O17 29° | 11.9 |

C=CC#CN(C#Cc1cnncn1)c1nnc(Cc2ccc[nH]2)o1

| conformer | shape | ΔE (kJ/mol) |
| --- | --- | --- |
| 1 | C4-N5-C14-N15 -180°; N16-C17-C18-C19 -30°; C17-C18-C19-C20 -151°; hydrogen bond N23-H···N16 2.19 Å | 0.0 |
| 2 | C4-N5-C14-N15 178°; N16-C17-C18-C19 -83°; C17-C18-C19-C20 -132° | 0.6 |
| 3 | C4-N5-C14-N15 179°; N16-C17-C18-C19 -54°; C17-C18-C19-C20 -141° | 0.7 |
| 4 | C4-N5-C14-N15 -1°; N16-C17-C18-C19 33°; C17-C18-C19-C20 149°; hydrogen bond N23-H···N16 2.19 Å | 1.0 |
| 5 | C4-N5-C14-N15 -1°; N16-C17-C18-C19 -33°; C17-C18-C19-C20 -150°; hydrogen bond N23-H···N16 2.19 Å | 1.9 |